Tautomeric equilibria (computed, gas phase, 298.15 K, machine-learned potential, ±0.4 kcal/mol):

| tautomer A | tautomer B | ΔH (A to B) (kcal/mol) | ΔG (A to B) (kcal/mol) |
| --- | --- | --- | --- |
| NCCC(=O)C=CC(=O)O | NCC=C(O)C=CC(=O)O | 2.0 | 2.7 |
| NCCC(=O)C=CCCl | NCC=C(O)C=CCCl | 4.7 | 5.3 |